## Acidities of O=c1cc([SiH3])cc[nH]1, calculated (gas phase, 298.15 K, machine-learned potential, ±0.02 eV)

ion formed             atom  deprotonation enthalpy (eV)
O=c1cc([SiH3])cc[n-]1  N     14.886